**Computed bond lengths and angles of CCc1ccnnc1N(C)C[C@@H]1C[C@@H]2C[C@@H](CC)CCS[C@H]2C1 (isolated molecules, atoms numbered as in the SMILES, hydrogens last)**

| bond | length (Å) |
| --- | --- |
| C1-C2 | 1.529 |
| C2-C3 | 1.506 |
| C3:C4 | 1.376 |
| C4:C5 | 1.395 |
| C5:N6 | 1.323 |
| N6:N7 | 1.333 |
| N7:C8 | 1.336 |
| C8-N9 | 1.396 |
| N9-C10 | 1.456 |
| N9-C11 | 1.462 |
| C11-C12 | 1.525 |
| C12-C13 | 1.526 |
| C13-C14 | 1.528 |
| C14-C15 | 1.523 |
| C15-C16 | 1.532 |
| C16-C17 | 1.531 |
| C17-C18 | 1.522 |
| C16-C19 | 1.536 |
| C19-C20 | 1.527 |
| C20-S21 | 1.808 |
| S21-C22 | 1.810 |
| C22-C23 | 1.548 |
| C8:C3 | 1.419 |
| C23-C12 | 1.536 |
| C22-C14 | 1.542 |

| angle | value (degrees) |
| --- | --- |
| C1-C2-C3 | 113.0 |
| C2-C3-C4 | 119.9 |
| C2-C3-C8 | 124.8 |
| C4-C3-C8 | 115.2 |
| C3-C4-C5 | 119.3 |
| C4-C5-N6 | 122.8 |
| C5-N6-N7 | 118.9 |
| N6-N7-C8 | 121.2 |
| N7-C8-N9 | 115.8 |
| N7-C8-C3 | 122.4 |
| N9-C8-C3 | 121.7 |
| C8-N9-C10 | 115.6 |
| C8-N9-C11 | 117.6 |
| C10-N9-C11 | 112.9 |